Calculated conformers (isolated molecules, atoms numbered as in the SMILES, hydrogens last, from a machine-learned potential, ±0.4 kJ/mol):

CC[C@H](C)CBr:

| conformer | shape | ΔE (kJ/mol) |
| --- | --- | --- |
| 1 | C1-C2-C3-C4 -179°; C2-C3-C5-Br6 60° | 0.0 |
| 2 | C1-C2-C3-C4 -61°; C2-C3-C5-Br6 -171° | 2.0 |
| 3 | C1-C2-C3-C4 -63°; C2-C3-C5-Br6 65° | 2.4 |
| 4 | C1-C2-C3-C4 66°; C2-C3-C5-Br6 -59° | 3.3 |
| 5 | C1-C2-C3-C4 63°; C2-C3-C5-Br6 -167° | 5.2 |

C=CO[C@H](/C=C/C(N)=O)CO:

| conformer | shape | ΔE (kJ/mol) |
| --- | --- | --- |
| 1 | C1-C2-O3-C4 171°; C2-O3-C4-C5 -78°; O3-C4-C5-C6 -6°; C5-C6-C7-N8 -180°; C6-C7-N8-H18 -178° | 0.0 |
| 2 | C1-C2-O3-C4 5°; C2-O3-C4-C5 -80°; O3-C4-C5-C6 -11°; C5-C6-C7-N8 -25°; C6-C7-N8-H18 -25° | 6.0 |
| 3 | C1-C2-O3-C4 -10°; C2-O3-C4-C5 -142°; O3-C4-C5-C6 0°; C5-C6-C7-N8 -179°; C6-C7-N8-H18 -180° | 6.3 |
| 4 | C1-C2-O3-C4 0°; C2-O3-C4-C5 -79°; O3-C4-C5-C6 -123°; C5-C6-C7-N8 -175°; C6-C7-N8-H18 13° | 8.5 |
| 5 | C1-C2-O3-C4 -1°; C2-O3-C4-C5 -151°; O3-C4-C5-C6 -122°; C5-C6-C7-N8 -175°; C6-C7-N8-H18 12° | 10.7 |

C=CO[C@H](/C=C\C(N)=O)CO:

| conformer | shape | ΔE (kJ/mol) |
| --- | --- | --- |
| 1 | C1-C2-O3-C4 -165°; C2-O3-C4-C5 -160°; O3-C4-C5-C6 148°; C5-C6-C7-N8 -160°; C6-C7-N8-H18 177°; hydrogen bond O11-H···O9 1.89 Å | 0.0 |
| 2 | C1-C2-O3-C4 -1°; C2-O3-C4-C5 -156°; O3-C4-C5-C6 155°; C5-C6-C7-N8 -172°; C6-C7-N8-H18 8° | 0.8 |
| 3 | C1-C2-O3-C4 169°; C2-O3-C4-C5 -79°; O3-C4-C5-C6 113°; C5-C6-C7-N8 167°; C6-C7-N8-H18 -177° | 4.2 |
| 4 | C1-C2-O3-C4 -2°; C2-O3-C4-C5 -157°; O3-C4-C5-C6 142°; C5-C6-C7-N8 37°; C6-C7-N8-H18 17°; hydrogen bond N8-H···O11 2.01 Å | 5.8 |
| 5 | C1-C2-O3-C4 5°; C2-O3-C4-C5 -75°; O3-C4-C5-C6 -27°; C5-C6-C7-N8 123°; C6-C7-N8-H18 -19°; hydrogen bond O11-H···O9 1.87 Å | 7.8 |